# Geometry (calculated, gas phase, Å, at the energy minimum)

## NCc1ccnnc1O[C@@H]1CS[C@H](Br)N1, C8H11BrN4OS

Rotational constants (GHz): 0.604, 0.324, 0.295

26
NCc1ccnnc1O[C@@H]1CS[C@H](Br)N1 C8H11BrN4OS
N -2.915 -0.589 0.414
H -1.333 -0.451 3.389
H -3.617 -0.545 2.316
H 1.593 0.301 1.339
H 1.554 -1.382 1.819
H 2.219 -1.122 -2.260
C -2.717 -0.550 1.718
H 0.922 0.879 3.548
H 1.417 -0.810 -3.824
H 0.151 2.697 -2.947
C -0.348 -0.507 1.502
C 1.516 -0.488 -2.791
C 0.162 -0.486 -2.114
C 1.072 -0.416 1.980
N -0.440 0.755 -2.478
S 2.079 1.242 -2.740
O 0.432 -0.618 -0.702
N -1.843 -0.603 -0.397
H -1.372 0.884 -2.108
N 1.128 -0.102 3.403
C 0.437 1.843 -2.348
C -1.449 -0.500 2.316
H -0.480 -1.307 -2.423
Br 0.405 2.711 -0.490
C -0.634 -0.580 0.124
H 2.063 -0.254 3.751

## NCc1ccsc1C(F)F, C6H7F2NS

Rotational constants (GHz): 1.417, 1.085, 0.722

17
NCc1ccsc1C(F)F C6H7F2NS
H -2.834 -0.283 -1.159
H 2.217 0.596 -0.599
C -0.624 1.112 2.235
C -1.751 -0.228 -1.255
H 1.009 -2.056 -0.756
H 1.510 1.033 1.918
C 0.518 0.863 1.526
C -1.080 0.260 -0.022
C 1.352 -0.051 -0.743
H -0.716 1.495 3.237
S -2.021 0.749 1.326
H 1.016 0.089 -1.768
F -1.298 -1.473 -1.587
C 0.267 0.367 0.216
H 2.108 -1.606 0.349
F -1.467 0.570 -2.320
N 1.794 -1.438 -0.598

## NCc1cn[nH]c1S(=O)(=O)Nc1cccnc1, C9H11N5O2S

Rotational constants (GHz): 0.639, 0.365, 0.336

28
NCc1cn[nH]c1S(=O)(=O)Nc1cccnc1 C9H11N5O2S
H 1.243 0.645 3.239
N 0.372 -1.594 0.246
H -0.643 -1.977 -4.218
H -2.838 -0.891 -3.806
H 0.066 3.742 1.328
C -2.144 -1.054 -2.992
C 0.711 1.601 1.426
N 0.952 2.953 -0.390
N -2.548 -0.647 -1.787
C -0.048 -1.857 -2.158
O 2.476 -0.939 -0.922
S 1.793 -0.775 0.319
H 0.033 1.916 3.407
H -1.555 0.423 2.469
H -0.752 -0.439 3.583
C 0.358 1.082 2.781
H -2.037 -0.485 0.203
N 1.431 1.735 -0.650
C -1.704 -0.823 -0.771
C -0.450 -1.418 -0.901
C -0.913 -1.657 -3.222
H -0.120 -1.397 1.124
O 2.378 -1.123 1.567
H 0.913 -2.331 -2.285
C 1.322 0.898 0.403
C 0.509 2.876 0.866
H 1.848 1.521 -1.540
N -0.654 0.013 2.682